# Reaction energies (computed, gas phase, 298.15 K, ±2 to 5 kJ/mol)

reaction: type; ΔH (kJ/mol); Gibbs energy of reaction (kJ/mol)
CC1(NC(=O)Nc2csnn2)CCC(NNC=O)C1 + chlorine (ClCl) → CC1(NC(=O)Nc2csnn2)CCC(NNC=O)C1Cl + hydrogen chloride (Cl): chlorination of a saturated carbon; -103.2; -107.8
CC1(NC(=O)Nc2csnn2)CCC(NNC=O)C1 + chlorine (ClCl) → CC1(NC(=O)Nc2csnn2)CC(NNC=O)CC1Cl + hydrogen chloride (Cl): chlorination of a saturated carbon; -123.8; -123.2
CC1(NC(=O)Nc2csnn2)CCC(NNC=O)C1 + nitric acid (O[N+](=O)[O-]) → CC1(NC(=O)Nc2nnsc2[N+](=O)[O-])CCC(NNC=O)C1 + water (O): nitration of the aromatic ring with nitric acid; -49.1; -46.1
CC1(NC(=O)Nc2csnn2)CCC(NNC=O)C1 + chlorine (ClCl) → CC1(NC(=O)Nc2nnsc2Cl)CCC(NNC=O)C1 + hydrogen chloride (Cl): chlorination of the aromatic ring; -64.1; -67.2
CC1(NN)OC1NN + water (O) → CC(O)(NN)C(O)NN: opening of the epoxide with water; -100.4; -52.3
CC1(NN)OC1NN + chlorine (ClCl) → CC1(NN)OC1(Cl)NN + hydrogen chloride (Cl): chlorination of a saturated carbon; -136.3; -133.6
CC1(NN)OC1NN + chlorine (ClCl) → NNC1OC1(CCl)NN + hydrogen chloride (Cl): chlorination of a saturated carbon; -106.6; -104.8
CC1(NO)CCS1 + hydrogen peroxide (OO) → CC1(NO)CCS1=O + water (O): oxidation of the sulfur atom with hydrogen peroxide; -225.4; -217.3
CC1(NO)CCS1 + chlorine (ClCl) → CC1(NO)SCC1Cl + hydrogen chloride (Cl): chlorination of a saturated carbon; -126.4; -124.0
CC1(NO)CCS1 + chlorine (ClCl) → CC1(NO)CC(Cl)S1 + hydrogen chloride (Cl): chlorination of a saturated carbon; -123.2; -120.1